Calculated conformers (gas phase, atoms numbered as in the SMILES, hydrogens last, from a machine-learned potential, ±0.4 kJ/mol):

COCC(=O)C[C@@H](O)[N+](=O)[O-]:

| conformer | shape | energy above the lowest (kJ/mol) |
| --- | --- | --- |
| 1 | C1-O2-C3-C4 178°; O2-C3-C4-O5 166°; C3-C4-C6-C7 -168°; C4-C6-C7-O8 -56°; C6-C7-O8-H20 56°; hydrogen bond O8-H···O5 2.02 Å | 0.0 |
| 2 | C1-O2-C3-C4 180°; O2-C3-C4-O5 171°; C3-C4-C6-C7 -173°; C4-C6-C7-O8 -52°; C6-C7-O8-H20 56°; hydrogen bond O8-H···O5 2.01 Å | 0.1 |
| 3 | C1-O2-C3-C4 -178°; O2-C3-C4-O5 -174°; C3-C4-C6-C7 67°; C4-C6-C7-O8 -79°; C6-C7-O8-H20 33°; hydrogen bond O8-H···O2 1.76 Å | 0.4 |
| 4 | C1-O2-C3-C4 -75°; O2-C3-C4-O5 0°; C3-C4-C6-C7 -120°; C4-C6-C7-O8 -56°; C6-C7-O8-H20 35°; hydrogen bond O8-H···O5 1.95 Å | 2.2 |
| 5 | C1-O2-C3-C4 -179°; O2-C3-C4-O5 -158°; C3-C4-C6-C7 147°; C4-C6-C7-O8 166°; C6-C7-O8-H20 170° | 3.2 |

SC/C=C\CC1CC1:

| conformer | shape | energy above the lowest (kJ/mol) |
| --- | --- | --- |
| 1 | H9-S1-C2-C3 -55°; S1-C2-C3-C4 113°; C3-C4-C5-C6 -106°; C4-C5-C6-C7 158° | 0.0 |
| 2 | H9-S1-C2-C3 -52°; S1-C2-C3-C4 113°; C3-C4-C5-C6 -112°; C4-C5-C6-C7 86° | 0.1 |
| 3 | H9-S1-C2-C3 -56°; S1-C2-C3-C4 113°; C3-C4-C5-C6 -122°; C4-C5-C6-C7 -82° | 0.8 |
| 4 | H9-S1-C2-C3 -55°; S1-C2-C3-C4 115°; C3-C4-C5-C6 114°; C4-C5-C6-C7 152° | 0.9 |
| 5 | H9-S1-C2-C3 54°; S1-C2-C3-C4 -111°; C3-C4-C5-C6 -111°; C4-C5-C6-C7 157° | 1.6 |